Computed bond dissociation enthalpy by substituent (isolated molecules, 298.15 K, from a machine-learned potential, ±0.5 kcal/mol):

substituent,molecule,product,bond dissociation enthalpy (kcal/mol)
hydroxymethyl,O=C(O)C(CO)CB(O)O,[O]C(=O)C(CO)CB(O)O + [H],108.3
H,O=C(O)CCB(O)O,[O]C(=O)CCB(O)O + [H],110.2
isopropenyl,C=C(C)C(CB(O)O)C(=O)O,C=C(C)C(CB(O)O)C([O])=O + [H],110.2
carboxymethyl,O=C(O)CC(CB(O)O)C(=O)O,[O]C(=O)C(CB(O)O)CC(=O)O + [H],110.4
chloro,O=C(O)C(Cl)CB(O)O,[O]C(=O)C(Cl)CB(O)O + [H],110.8
allyl,C=CCC(CB(O)O)C(=O)O,C=CCC(CB(O)O)C([O])=O + [H],111.4
acetoxy,CC(=O)OC(CB(O)O)C(=O)O,CC(=O)OC(CB(O)O)C([O])=O + [H],111.9
chloromethyl,O=C(O)C(CCl)CB(O)O,[O]C(=O)C(CCl)CB(O)O + [H],111.9
cyano,N#CC(CB(O)O)C(=O)O,N#CC(CB(O)O)C([O])=O + [H],111.9

substituent,molecule,product,bond dissociation enthalpy (kcal/mol)
bromo,CC(=O)CCCCCBr,[CH2]CCC(C)=O + [CH2]CBr,87.6
aminomethyl,CC(=O)CCCCCCN,[CH2]CCC(C)=O + [CH2]CCN,88.6
H,CCCCCC(C)=O,[CH2]C + [CH2]CCC(C)=O,88.6
methyl,CCCCCCC(C)=O,[CH2]CC + [CH2]CCC(C)=O,88.9
formyl,CC(=O)CCCCCC=O,[CH2]CCC(C)=O + [CH2]CC=O,88.9
mercapto,CC(=O)CCCCCS,[CH2]CCC(C)=O + [CH2]CS,89.4
methoxy,COCCCCCC(C)=O,[CH2]COC + [CH2]CCC(C)=O,89.6
methylsulfonyl,CC(=O)CCCCCS(C)(=O)=O,[CH2]CCC(C)=O + [CH2]CS(C)(=O)=O,89.7
trifluoromethyl,CC(=O)CCCCCC(F)(F)F,[CH2]CCC(C)=O + [CH2]CC(F)(F)F,90.0
acetyl,CC(=O)CCCCCC(C)=O,[CH2]CC(C)=O + [CH2]CCC(C)=O,90.1
acetoxy,CC(=O)CCCCCOC(C)=O,[CH2]CCC(C)=O + [CH2]COC(C)=O,90.3
acetamido,CC(=O)CCCCCNC(C)=O,[CH2]CCC(C)=O + [CH2]CNC(C)=O,91.8

substituent,molecule,product,bond dissociation enthalpy (kcal/mol)
isopropyl,CC(C)c1cccc(C(=O)CN)c1,CC(C)c1cccc([C]=O)c1 + [CH2]N,77.4
aminomethyl,NCC(=O)c1cccc(CN)c1,[CH2]N + NCc1cccc([C]=O)c1,77.4
cyclopropyl,NCC(=O)c1cccc(C2CC2)c1,[CH2]N + O=[C]c1cccc(C2CC2)c1,77.5
phenyl,NCC(=O)c1cccc(-c2ccccc2)c1,[CH2]N + O=[C]c1cccc(-c2ccccc2)c1,77.5
methylthio,CSc1cccc(C(=O)CN)c1,CSc1cccc([C]=O)c1 + [CH2]N,77.6
ethynyl,C#Cc1cccc(C(=O)CN)c1,C#Cc1cccc([C]=O)c1 + [CH2]N,77.8
hydroxy,NCC(=O)c1cccc(O)c1,[CH2]N + O=[C]c1cccc(O)c1,77.8
fluoro,NCC(=O)c1cccc(F)c1,[CH2]N + O=[C]c1cccc(F)c1,77.9
carbamoyl,NCC(=O)c1cccc(C(N)=O)c1,[CH2]N + NC(=O)c1cccc([C]=O)c1,78.0
carboxy,NCC(=O)c1cccc(C(=O)O)c1,[CH2]N + O=[C]c1cccc(C(=O)O)c1,78.1
cyano,N#Cc1cccc(C(=O)CN)c1,N#Cc1cccc([C]=O)c1 + [CH2]N,78.3
nitro,NCC(=O)c1cccc([N+](=O)[O-])c1,[CH2]N + O=[C]c1cccc([N+](=O)[O-])c1,78.6